Acidities, computed (isolated molecules, 298.15 K, from a machine-learned potential, ±2 kJ/mol)

CC(CBr)C[N+](=O)[O-]

ion formed	atom	deprotonation enthalpy (kJ/mol)
CC([CH-][N+](=O)[O-])CBr	C	1449.6

CC(CC#N)CC#N

ion formed	atom	deprotonation enthalpy (kJ/mol)
CC([CH-]C#N)CC#N	C	1516.0

CC(CC#N)CC(C)(C)C

ion formed	atom	deprotonation enthalpy (kJ/mol)
CC([CH-]C#N)CC(C)(C)C	C	1560.6

CC(CC#N)CC(N)=O

ion formed	atom	deprotonation enthalpy (kJ/mol)
CC(CC#N)CC([NH-])=O	N	1471.6
CC([CH-]C#N)CC(N)=O	C	1508.6
CC([CH-]C(N)=O)CC#N	C	1517.7

CC(CC#N)CC1CC1

ion formed	atom	deprotonation enthalpy (kJ/mol)
CC([CH-]C#N)CC1CC1	C	1563.3

CC(CC#N)CCN

ion formed	atom	deprotonation enthalpy (kJ/mol)
CC([CH-]C#N)CCN	C	1560.0
CC(CC#N)CC[NH-]	N	1603.1